Reaction energies, calculated (gas phase, 298.15 K, machine-learned potential, ±0.6 kcal/mol)

reaction	type	ΔH (kcal/mol)
N#Cc1nnnn1C=O + O ⇌ N#Cc1nnnn1C(O)O	hydration of the carbonyl group	-6.3
N#Cc1nnnn1C=O + O ⇌ NC(=O)c1nnnn1C=O	addition of water to the C≡N bond	-27.4
N#Cc1nnnn1C=O + C ⇌ C#N + Cc1nnnn1C=O	exchange of groups with methane	-7.3
N#Cc1nnnn1C=O + CO ⇌ COC(O)n1nnnc1C#N	addition of methanol to the carbonyl group	-11.8
CSCC(=O)C=CO + OO ⇌ CS(=O)CC(=O)C=CO + O	oxidation of the sulfur atom with hydrogen peroxide	-51.5
CSCC(=O)C=CO + ClCl ⇌ O=C(C=CO)CSCCl + Cl	chlorination of a saturated carbon	-18.1
CSCC(=O)C=CO + [H][H] ⇌ CSCC(=O)CCO	hydrogenation of the C=C bond	-16.5
CSCC(=O)C=CO + [H][H] ⇌ CSCC(O)C=CO	hydrogenation of the C=O bond	-6.1